# Computed effects of one substituent (isolated molecules, 298.15 K, ±0.6 kcal/mol)

## Addition of methanol to the carbonyl group with CO

substituent: molecule; product; reaction enthalpy (kcal/mol)
acetamido: CC(=O)Nc1cccc(C(=O)CN(C)C)c1; COC(O)(CN(C)C)c1cccc(NC(C)=O)c1; -11.6
aminomethyl: CN(C)CC(=O)c1cccc(CN)c1; COC(O)(CN(C)C)c1cccc(CN)c1; -11.2
cyclopropyl: CN(C)CC(=O)c1cccc(C2CC2)c1; COC(O)(CN(C)C)c1cccc(C2CC2)c1; -10.3
methoxy: COc1cccc(C(=O)CN(C)C)c1; COc1cccc(C(O)(CN(C)C)OC)c1; -11.1
trifluoromethyl: CN(C)CC(=O)c1cccc(C(F)(F)F)c1; COC(O)(CN(C)C)c1cccc(C(F)(F)F)c1; -12.0
acetoxy: CC(=O)Oc1cccc(C(=O)CN(C)C)c1; COC(O)(CN(C)C)c1cccc(OC(C)=O)c1; -12.0
cyano: CN(C)CC(=O)c1cccc(C#N)c1; COC(O)(CN(C)C)c1cccc(C#N)c1; -12.2
chloro: CN(C)CC(=O)c1cccc(Cl)c1; COC(O)(CN(C)C)c1cccc(Cl)c1; -11.9

## Bond dissociation enthalpy

substituent: molecule; product; bond dissociation enthalpy (kcal/mol)
aminomethyl: NCc1cccc(-c2ccco2)c1; NCc1cc[c]c(-c2ccco2)c1 + [H]; 112.9
vinyl: C=Cc1cccc(-c2ccco2)c1; C=Cc1cc[c]c(-c2ccco2)c1 + [H]; 113.1
H: (2-furyl)benzene, c1ccc(-c2ccco2)cc1; [c]1ccccc1-c1ccco1 + [H]; 112.7
bromo: Brc1cccc(-c2ccco2)c1; Brc1cc[c]c(-c2ccco2)c1 + [H]; 114.5
fluoro: Fc1cccc(-c2ccco2)c1; Fc1cc[c]c(-c2ccco2)c1 + [H]; 113.8
propynyl: CC#Cc1cccc(-c2ccco2)c1; CC#Cc1cc[c]c(-c2ccco2)c1 + [H]; 113.1
4-pyridyl: c1cc(-c2ccncc2)cc(-c2ccco2)c1; [c]1ccc(-c2ccncc2)cc1-c1ccco1 + [H]; 113.2

substituent: molecule; product; bond dissociation enthalpy (kcal/mol)
trifluoromethyl: OCCCCC(F)(F)F; [CH2]CCO + [CH2]C(F)(F)F; 93.2
carbamoyl: NC(=O)CCCCO; [CH2]C(N)=O + [CH2]CCO; 89.5
dihydroxyboryl: OCCCCB(O)O; [CH2]CCO + [CH2]B(O)O; 86.4
acetyl: CC(=O)CCCCO; [CH2]C(C)=O + [CH2]CCO; 86.3
allyl: C=CCCCCCO; [CH2]CC=C + [CH2]CCO; 89.1
vinyl: C=CCCCCO; [CH2]C=C + [CH2]CCO; 74.6
propargyl: C#CCCCCCO; C#CC[CH2] + [CH2]CCO; 90.2
amino: NCCCCO; [CH2]N + [CH2]CCO; 85.1